## Geometry (calculated, gas phase, Å, at the energy minimum)

30
C11H14ClNO2S
C -1.08 -0.88 -0.56
H 1.42 -1.85 -0.90
C -0.61 -1.33 0.79
C -2.53 2.86 -0.82
C 3.07 0.46 2.11
H 2.66 2.03 0.71
S -1.74 2.05 -2.22
C 0.63 -2.23 -1.55
H 3.24 -1.23 3.42
H -3.61 2.88 -0.98
H -2.11 -0.21 -2.78
O -0.30 1.96 -1.88
C 1.46 -1.31 2.21
C 2.32 1.10 1.13
H 1.14 -2.26 2.63
H 0.57 1.02 -0.09
N -2.09 -0.10 -0.64
C 0.69 -0.69 1.22
H -3.54 0.52 -2.00
C 2.65 -0.75 2.66
H -0.51 -2.41 0.81
H -1.40 -1.06 1.48
H -2.14 3.87 -0.80
C -2.46 0.39 -1.94
Cl 4.54 1.18 2.66
O -0.43 -1.30 -1.67
H 0.28 -3.19 -1.19
H 1.02 -2.35 -2.56
H -2.28 2.32 0.08
C 1.13 0.52 0.69

Structure: CO/C(Cc1ccc(Cl)cc1)=N\C[S@@](C)=O